Relaxed molecules: calculated positions (Å); atoms in no particular order

atom	x (Å)	y (Å)	z (Å)
S1	0.062	-1.471	-0.343
H2	1.283	0.744	-1.740
H3	-0.553	-3.080	1.268
C4	0.290	1.014	-1.388
H5	-0.438	0.712	-2.138
H6	1.088	2.958	-0.317
C7	-0.510	-1.993	1.285
F8	0.938	0.691	0.859
C9	-0.004	0.301	-0.088
H10	-1.503	-1.600	1.486
H11	0.188	-1.672	2.052
H12	-0.977	0.583	0.312
S13	0.137	2.811	-1.246

Bonds of each atom but hydrogen, with their lengths:
S1: C7 1.803, C9 1.791
C4: H2 1.088, H5 1.088, C9 1.512, S13 1.809
C7: S1 1.803, H3 1.088, H10 1.087, H11 1.086
F8: C9 1.392
C9: S1 1.791, C4 1.512, F8 1.392, H12 1.089
S13: C4 1.809, H6 1.338

SMILES: CS[C@@H](F)CS

Atoms in the order of the SMILES: C7, S1, C9, F8, C4, S13

---

atom	x (Å)	y (Å)	z (Å)
H1	1.848	-1.868	0.141
C2	-1.204	-0.092	2.052
H3	1.921	0.129	3.114
C4	0.261	0.912	-0.426
H5	-1.506	0.732	-4.458
H6	-1.991	-0.497	1.416
H7	-1.490	0.922	2.335
O8	-0.757	0.318	-1.241
H9	-1.099	-1.381	-2.638
C10	-0.974	0.981	-2.424
H11	1.022	-2.472	1.578
H12	-0.013	1.951	-0.198
H13	0.140	-2.302	0.062
H14	1.206	0.945	-0.981
C15	0.906	-1.847	0.691
H16	2.717	0.721	1.658
H17	1.502	1.712	2.465
Si18	0.430	-0.105	1.156
H19	-0.938	2.061	-2.411
C20	-1.269	0.273	-3.513
H21	-1.158	-0.693	2.961
C22	1.766	0.690	2.191
O23	-1.320	-1.088	-3.528

Bonds of each atom but hydrogen, with their lengths:
C2: H6 1.090, H7 1.091, Si18 1.864, H21 1.091
C4: O8 1.433, H12 1.098, H14 1.096, Si18 1.888
O8: C4 1.433, C10 1.373
C10: O8 1.373, H19 1.081, C20 1.332
C15: H1 1.091, H11 1.091, H13 1.091, Si18 1.865
Si18: C2 1.864, C4 1.888, C15 1.865, C22 1.868
C20: H5 1.077, C10 1.332, O23 1.362
C22: H3 1.091, H16 1.091, H17 1.091, Si18 1.868
O23: H9 0.963, C20 1.362

Double bond: C10=C20

SMILES: C[Si](C)(C)CO/C=C\O

Atoms in the order of the SMILES: C22, Si18, C2, C15, C4, O8, C10, C20, O23

---

atom	x (Å)	y (Å)	z (Å)
H1	0.517	4.015	0.688
C2	0.133	-1.363	0.573
H3	1.704	2.000	1.547
O4	2.188	-0.162	0.186
N5	-2.852	-2.216	0.766
O6	-2.699	-1.063	0.378
C7	1.476	0.938	-0.290
H8	-1.993	-4.001	1.430
H9	1.149	0.057	-2.212
H10	-0.359	4.035	-1.624
C11	0.650	3.153	0.051
H12	-0.040	2.061	-3.082
C13	-0.424	-2.620	0.998
C14	-1.702	-3.020	1.097
C15	0.159	3.164	-1.250
C16	1.473	-1.243	0.551
H17	0.293	-3.382	1.286
H18	2.130	-2.051	0.847
C19	1.314	2.033	0.542
C20	0.337	2.054	-2.070
C21	1.001	0.931	-1.592
H22	-0.517	-0.555	0.283
O23	-3.941	-2.763	0.897

Bonds of each atom but hydrogen, with their lengths:
C2: C13 1.439, C16 1.346, H22 1.077
O4: C7 1.394, C16 1.346
N5: O6 1.226, C14 1.442, O23 1.226
O6: N5 1.226
C7: O4 1.394, C19 1.385, C21 1.386
C11: H1 1.080, C15 1.391, C19 1.392
C13: C2 1.439, C14 1.343, H17 1.085
C14: N5 1.442, H8 1.076, C13 1.343
C15: H10 1.080, C11 1.391, C20 1.391
C16: C2 1.346, O4 1.346, H18 1.083
C19: H3 1.079, C7 1.385, C11 1.392
C20: H12 1.080, C15 1.391, C21 1.389
C21: C7 1.386, H9 1.082, C20 1.389
O23: N5 1.226

Double bonds: C2=C16, N5=O6, C13=C14
Aromatic bonds: C7:C19, C7:C21, C11:C15, C11:C19, C15:C20, C20:C21

SMILES: O=[N+]([O-])/C=C\C=C\Oc1ccccc1

Atoms in the order of the SMILES: O6, N5, O23, C14, C13, C2, C16, O4, C7, C19, C11, C15, C20, C21

---

atom	x (Å)	y (Å)	z (Å)
H1	-2.535	-0.766	-1.557
H2	-0.536	-2.248	-0.750
O3	0.630	0.466	0.741
H4	0.038	-2.040	0.906
H5	2.364	2.200	1.568
C6	0.148	-1.681	-0.117
C7	1.588	-1.914	-0.576
H8	-2.621	0.969	-1.287
H9	1.185	3.526	1.759
C10	1.329	2.452	1.790
O11	-0.414	2.352	0.128
C12	-1.703	-0.073	0.296
C13	-2.722	-0.003	-0.801
H14	1.099	2.073	2.784
H15	-0.132	0.199	-1.156
N16	1.905	-1.118	-3.051
O17	-1.977	-0.050	1.471
H18	1.839	-2.972	-0.507
C19	-0.247	-0.216	-0.154
H20	-3.722	-0.110	-0.392
C21	0.418	1.801	0.800
C22	1.790	-1.481	-1.959
H23	2.279	-1.366	0.063

Bonds of each atom but hydrogen, with their lengths:
O3: C19 1.427, C21 1.353
C6: H2 1.091, H4 1.090, C7 1.529, C19 1.518
C7: C6 1.529, H18 1.090, C22 1.463, H23 1.089
C10: H5 1.088, H9 1.084, H14 1.088, C21 1.495
O11: C21 1.203
C12: C13 1.499, O17 1.207, C19 1.531
C13: H1 1.090, H8 1.091, C12 1.499, H20 1.086
N16: C22 1.156
O17: C12 1.207
C19: O3 1.427, C6 1.518, C12 1.531, H15 1.091
C21: O3 1.353, C10 1.495, O11 1.203
C22: C7 1.463, N16 1.156

Double bonds: O11=C21, C12=O17
Triple bond: N16#C22

SMILES: CC(=O)O[C@@H](CCC#N)C(C)=O

Atoms in the order of the SMILES: C10, C21, O11, O3, C19, C6, C7, C22, N16, C12, C13, O17